## Calculated deprotonation enthalpies of C=CC1CCCC1CN (isolated molecules, 298.15 K, machine-learned potential, ±2 kJ/mol)

ion formed: atom; deprotonation enthalpy (kJ/mol)
C=CC1CCCC1C[NH-]: N; 1647